**Bonds broken and formed (calculated, isolated molecules, 298.15 K, bond dissociation enthalpies in kJ/mol, machine-learned potential, ±3 kJ/mol)**

CC(=O)COc1ncncc1CCO + methane, C -> methanol, CO + CCc1cncnc1OCC(C)=O; broken O-C in CC(=O)COc1ncncc1CCO 399.4, C-H in methane, C 438.0; formed O-C in methanol, CO 384.1, C-H in CCc1cncnc1OCC(C)=O 428.6; ΔH 837.4 - 812.7 = 24.7 kJ/mol

CC(=O)CP(C)C1CC(F)(NOC(N)=O)C1 + hydrogen, [H][H] -> CP(CC=O)C1CC(F)(NOC(N)=O)C1 + methane, C; broken C-C in CC(=O)CP(C)C1CC(F)(NOC(N)=O)C1 355.5, H-H in hydrogen, [H][H] 435.4; formed C-H in CP(CC=O)C1CC(F)(NOC(N)=O)C1 375.3, C-H in methane, C 438.0; ΔH 790.9 - 813.3 = -22.4 kJ/mol